Electron affinities of radicals (calculated, isolated molecules, 298.15 K, ±0.02 eV)

radical,anion,electron affinity (eV)
C1CNC2[N]CCC2C1,C1CNC2[N-]CCC2C1,0.856
C1C[N]C2NCCC2C1,C1C[N-]C2NCCC2C1,1.096
C=CC(OCC=Cc1ccc([NH])cc1)P(C)C,C=CC(OCC=Cc1ccc([NH-])cc1)P(C)C,1.946